Proton affinities (calculated, gas phase, 298.15 K, machine-learned potential, ±0.02 eV)

**Cc1ccc(CC(=O)OC(=O)C[N+](=O)[O-])cc1**

ion formed	atom	proton affinity (eV)
Cc1ccc(CC(=[OH+])OC(=O)C[N+](=O)[O-])cc1	O	8.471
Cc1ccc(CC(=O)OC(=[OH+])C[N+](=O)[O-])cc1	O	8.364

**N#CCC(=O)OC(=O)CB(O)O**

ion formed	atom	proton affinity (eV)
N#CCC(=O)OC(=[OH+])CB(O)O	O	8.475
[NH+]#CCC(=O)OC(=O)CB(O)O	N	8.293

**N#CCC(=O)OC(=O)CCN**

ion formed	atom	proton affinity (eV)
N#CCC(=O)OC(=O)CC[NH3+]	N	9.733
N#CCC(=O)OC(=[OH+])CCN	O	8.509
[NH+]#CCC(=O)OC(=O)CCN	N	8.163

**N#CCC(=O)OC(=O)CO**

ion formed	atom	proton affinity (eV)
N#CCC(=O)OC(=[OH+])CO	O	8.267
N#CCC(=O)OC(=O)C[OH2+]	O	8.064
[NH+]#CCC(=O)OC(=O)CO	N	8.025
N#CCC(=[OH+])OC(=O)CO	O	7.971